Deprotonation enthalpies, computed (isolated molecules, 298.15 K, ±2 kJ/mol):

CS(=O)(=O)c1c[nH]c2cc(C(N)=O)ccc12

{"ion_formed": "CS(=O)(=O)c1c[n-]c2cc(C(N)=O)ccc12", "atom": "N", "deprotonation_enthalpy_kj_per_mol": 1363}
{"ion_formed": "CS(=O)(=O)c1c[nH]c2cc(C([NH-])=O)ccc12", "atom": "N", "deprotonation_enthalpy_kj_per_mol": 1459}
{"ion_formed": "[CH2-]S(=O)(=O)c1c[nH]c2cc(C(N)=O)ccc12", "atom": "C", "deprotonation_enthalpy_kj_per_mol": 1518}

N#CC1CCCC1CO

{"ion_formed": "N#CC1CCCC1C[O-]", "atom": "O", "deprotonation_enthalpy_kj_per_mol": 1517}
{"ion_formed": "N#C[C-]1CCCC1CO", "atom": "C", "deprotonation_enthalpy_kj_per_mol": 1528}

COc1ccc(C(O)(C#N)CNC(C)=O)cc1

{"ion_formed": "COc1ccc(C(O)(C#N)C[N-]C(C)=O)cc1", "atom": "N", "deprotonation_enthalpy_kj_per_mol": 1422}
{"ion_formed": "COc1ccc(C([O-])(C#N)CNC(C)=O)cc1", "atom": "O", "deprotonation_enthalpy_kj_per_mol": 1432}
{"ion_formed": "[CH2-]C(=O)NCC(O)(C#N)c1ccc(OC)cc1", "atom": "C", "deprotonation_enthalpy_kj_per_mol": 1489}

CCOC(=O)NCS

{"ion_formed": "CCOC(=O)NC[S-]", "atom": "S", "deprotonation_enthalpy_kj_per_mol": 1442}
{"ion_formed": "CCOC(=O)[N-]CS", "atom": "N", "deprotonation_enthalpy_kj_per_mol": 1475}

CSCC(O)CC=O

{"ion_formed": "CSCC(O)[CH-]C=O", "atom": "C", "deprotonation_enthalpy_kj_per_mol": 1464}
{"ion_formed": "CSCC([O-])CC=O", "atom": "O", "deprotonation_enthalpy_kj_per_mol": 1505}

O=[N+]([O-])CC(F)CCF

{"ion_formed": "O=[N+]([O-])[CH-]C(F)CCF", "atom": "C", "deprotonation_enthalpy_kj_per_mol": 1439}

O=C(O)CC1C(=O)NC1Cc1ccccc1

{"ion_formed": "O=C([O-])CC1C(=O)NC1Cc1ccccc1", "atom": "O", "deprotonation_enthalpy_kj_per_mol": 1403}
{"ion_formed": "O=C(O)CC1C(=O)[N-]C1Cc1ccccc1", "atom": "N", "deprotonation_enthalpy_kj_per_mol": 1468}
{"ion_formed": "O=C(O)C[C-]1C(=O)NC1Cc1ccccc1", "atom": "C", "deprotonation_enthalpy_kj_per_mol": 1481}
{"ion_formed": "O=C(O)[CH-]C1C(=O)NC1Cc1ccccc1", "atom": "C", "deprotonation_enthalpy_kj_per_mol": 1494}

CN(C)CC(=O)n1ccc(F)c1

{"ion_formed": "CN(C)[CH-]C(=O)n1ccc(F)c1", "atom": "C", "deprotonation_enthalpy_kj_per_mol": 1480}